Enthalpies of homolysis (calculated, isolated molecules, 298.15 K, ±0.4 kcal/mol)

O=Cn1cccc1:

{"bond": "C-H", "radicals_formed": "O=Cn1[c]ccc1 + hydrogen atom ([H])", "enthalpy_of_homolysis_kcal_per_mol": 120.6}
{"bond": "C-H", "radicals_formed": "O=Cn1c[c]cc1 + hydrogen atom ([H])", "enthalpy_of_homolysis_kcal_per_mol": 119.3}
{"bond": "C-H", "radicals_formed": "O=[C]n1cccc1 + hydrogen atom ([H])", "enthalpy_of_homolysis_kcal_per_mol": 95.9}
{"bond": "C-N", "radicals_formed": "formyl radical ([CH]=O) + C1=C[N]C=C1", "enthalpy_of_homolysis_kcal_per_mol": 84.9}

NC(=O)C=CS:

{"bond": "N-H", "radicals_formed": "[NH]C(=O)C=CS + hydrogen atom ([H])", "enthalpy_of_homolysis_kcal_per_mol": 111.8}
{"bond": "C-H", "radicals_formed": "NC(=O)[C]=CS + hydrogen atom ([H])", "enthalpy_of_homolysis_kcal_per_mol": 110.0}
{"bond": "C-H", "radicals_formed": "NC(=O)C=[C]S + hydrogen atom ([H])", "enthalpy_of_homolysis_kcal_per_mol": 107.1}
{"bond": "C-C", "radicals_formed": "N[C]=O + [CH]=CS", "enthalpy_of_homolysis_kcal_per_mol": 102.6}
{"bond": "C-N", "radicals_formed": "amino radical ([NH2]) + O=[C]C=CS", "enthalpy_of_homolysis_kcal_per_mol": 99.8}
{"bond": "C-S", "radicals_formed": "[CH]=CC(N)=O + sulfanyl radical ([SH])", "enthalpy_of_homolysis_kcal_per_mol": 90.0}
{"bond": "S-H", "radicals_formed": "NC(=O)C=C[S] + hydrogen atom ([H])", "enthalpy_of_homolysis_kcal_per_mol": 83.8}

C#CCS(=O)(=O)NCF:

{"bond": "C-H", "radicals_formed": "[C]#CCS(=O)(=O)NCF + hydrogen atom ([H])", "enthalpy_of_homolysis_kcal_per_mol": 134.1}
{"bond": "C-C", "radicals_formed": "[C]#C + [CH2]S(=O)(=O)NCF", "enthalpy_of_homolysis_kcal_per_mol": 125.1}
{"bond": "C-F", "radicals_formed": "C#CCS(=O)(=O)N[CH2] + fluorine atom ([F])", "enthalpy_of_homolysis_kcal_per_mol": 114.1}
{"bond": "N-H", "radicals_formed": "C#CCS(=O)(=O)[N]CF + hydrogen atom ([H])", "enthalpy_of_homolysis_kcal_per_mol": 106.8}
{"bond": "C-H", "radicals_formed": "C#CCS(=O)(=O)N[CH]F + hydrogen atom ([H])", "enthalpy_of_homolysis_kcal_per_mol": 101.0}
{"bond": "C-N", "radicals_formed": "C#CCS([NH])(=O)=O + [CH2]F", "enthalpy_of_homolysis_kcal_per_mol": 96.7}
{"bond": "C-H", "radicals_formed": "C#C[CH]S(=O)(=O)NCF + hydrogen atom ([H])", "enthalpy_of_homolysis_kcal_per_mol": 91.9}
{"bond": "N-S", "radicals_formed": "C#CC[S](=O)=O + [NH]CF", "enthalpy_of_homolysis_kcal_per_mol": 76.3}
{"bond": "C-S", "radicals_formed": "C#C[CH2] + O=[S](=O)NCF", "enthalpy_of_homolysis_kcal_per_mol": 62.6}

CCCC=CNC(C)=O:

{"bond": "C-H", "radicals_formed": "CCCC=[C]NC(C)=O + hydrogen atom ([H])", "enthalpy_of_homolysis_kcal_per_mol": 110.9}
{"bond": "C-N", "radicals_formed": "[CH]=CCCC + CC([NH])=O", "enthalpy_of_homolysis_kcal_per_mol": 109.9}
{"bond": "C-H", "radicals_formed": "CCC[C]=CNC(C)=O + hydrogen atom ([H])", "enthalpy_of_homolysis_kcal_per_mol": 109.4}
{"bond": "C-C", "radicals_formed": "[CH2]CC + [CH]=CNC(C)=O", "enthalpy_of_homolysis_kcal_per_mol": 101.7}
{"bond": "C-H", "radicals_formed": "[CH2]CCC=CNC(C)=O + hydrogen atom ([H])", "enthalpy_of_homolysis_kcal_per_mol": 101.5}
{"bond": "C-H", "radicals_formed": "C[CH]CC=CNC(C)=O + hydrogen atom ([H])", "enthalpy_of_homolysis_kcal_per_mol": 99.2}
{"bond": "C-H", "radicals_formed": "[CH2]C(=O)NC=CCCC + hydrogen atom ([H])", "enthalpy_of_homolysis_kcal_per_mol": 97.9}
{"bond": "N-H", "radicals_formed": "CCCC=C[N]C(C)=O + hydrogen atom ([H])", "enthalpy_of_homolysis_kcal_per_mol": 92.9}
{"bond": "C-C", "radicals_formed": "methyl radical ([CH3]) + [CH2]CC=CNC(C)=O", "enthalpy_of_homolysis_kcal_per_mol": 89.8}
{"bond": "C-C", "radicals_formed": "CCCC=CN[C]=O + methyl radical ([CH3])", "enthalpy_of_homolysis_kcal_per_mol": 89.0}
{"bond": "C-H", "radicals_formed": "CC[CH]C=CNC(C)=O + hydrogen atom ([H])", "enthalpy_of_homolysis_kcal_per_mol": 83.4}
{"bond": "C-N", "radicals_formed": "CCCC=C[NH] + acetyl radical (C[C]=O)", "enthalpy_of_homolysis_kcal_per_mol": 81.1}
{"bond": "C-C", "radicals_formed": "ethyl radical ([CH2]C) + [CH2]C=CNC(C)=O", "enthalpy_of_homolysis_kcal_per_mol": 71.7}

N#CC=CBr:

{"bond": "C-C", "radicals_formed": "[C]#N + [CH]=CBr", "enthalpy_of_homolysis_kcal_per_mol": 128.9}
{"bond": "C-H", "radicals_formed": "N#CC=[C]Br + hydrogen atom ([H])", "enthalpy_of_homolysis_kcal_per_mol": 109.6}
{"bond": "C-H", "radicals_formed": "N#C[C]=CBr + hydrogen atom ([H])", "enthalpy_of_homolysis_kcal_per_mol": 106.2}
{"bond": "C-Br", "radicals_formed": "[CH]=CC#N + bromine atom ([Br])", "enthalpy_of_homolysis_kcal_per_mol": 80.9}

C#CC1NC1C(=O)O:

{"bond": "C-H", "radicals_formed": "[C]#CC1NC1C(=O)O + hydrogen atom ([H])", "enthalpy_of_homolysis_kcal_per_mol": 133.7}
{"bond": "C-C", "radicals_formed": "[C]#C + O=C(O)C1[CH]N1", "enthalpy_of_homolysis_kcal_per_mol": 129.0}
{"bond": "O-H", "radicals_formed": "C#CC1NC1C([O])=O + hydrogen atom ([H])", "enthalpy_of_homolysis_kcal_per_mol": 111.4}
{"bond": "C-O", "radicals_formed": "C#CC1NC1[C]=O + hydroxyl radical ([OH])", "enthalpy_of_homolysis_kcal_per_mol": 110.9}
{"bond": "C-H", "radicals_formed": "C#CC1N[C]1C(=O)O + hydrogen atom ([H])", "enthalpy_of_homolysis_kcal_per_mol": 103.4}
{"bond": "C-C", "radicals_formed": "C#CC1[CH]N1 + O=[C]O", "enthalpy_of_homolysis_kcal_per_mol": 98.5}
{"bond": "N-H", "radicals_formed": "C#CC1[N]C1C(=O)O + hydrogen atom ([H])", "enthalpy_of_homolysis_kcal_per_mol": 98.3}
{"bond": "C-H", "radicals_formed": "C#C[C]1NC1C(=O)O + hydrogen atom ([H])", "enthalpy_of_homolysis_kcal_per_mol": 97.9}